Calculated reaction enthalpies from bond strengths (gas phase, 298.15 K, bond dissociation enthalpies in kcal/mol, from a machine-learned potential, ±0.5 kcal/mol)

Clc1ccc(C2COOC2)cc1 + CCl → Cc1ccc(Cl)cc1 + ClC1COOC1; broken C-C in Clc1ccc(C2COOC2)cc1 103.2, C-Cl in CCl 83.6; formed C-C in Cc1ccc(Cl)cc1 103.9, C-Cl in ClC1COOC1 83.2; ΔH 186.8 - 187.1 = -0.3 kcal/mol

FC(F)(F)c1ccc(C2COOC2)cc1 + C → CC1COOC1 + FC(F)(F)c1ccccc1; broken C-C in FC(F)(F)c1ccc(C2COOC2)cc1 102.9, C-H in C 104.7; formed C-C in CC1COOC1 89.7, C-H in FC(F)(F)c1ccccc1 113.1; ΔH 207.6 - 202.8 = 4.8 kcal/mol

FCC1COOC1 + ClCl → Cl + FC(Cl)C1COOC1; broken H-C in FCC1COOC1 100.3, Cl-Cl in ClCl 57.8; formed H-Cl in Cl 103.0, C-Cl in FC(Cl)C1COOC1 84.8; ΔH 158.1 - 187.8 = -29.7 kcal/mol

Fc1ccc(C2COOC2)cc1 + Br → BrC1COOC1 + Fc1ccccc1; broken C-C in Fc1ccc(C2COOC2)cc1 103.3, Br-H in Br 87.2; formed C-Br in BrC1COOC1 69.1, C-H in Fc1ccccc1 113.7; ΔH 190.5 - 182.8 = 7.7 kcal/mol

NC(=O)C1COOC1 + [H][H] → C1COOC1 + NC=O; broken C-C in NC(=O)C1COOC1 86.7, H-H in [H][H] 104.1; formed C-H in C1COOC1 100.1, C-H in NC=O 93.8; ΔH 190.8 - 193.9 = -3.1 kcal/mol

NCC1COOC1 + S → NS + CC1COOC1; broken N-C in NCC1COOC1 86.2, S-H in S 90.9; formed N-S in NS 66.6, C-H in CC1COOC1 101.6; ΔH 177.1 - 168.2 = 8.9 kcal/mol

[SiH3]C1COOC1 + C → C[SiH3] + C1COOC1; broken Si-C in [SiH3]C1COOC1 83.7, C-H in C 104.7; formed Si-C in C[SiH3] 88.8, C-H in C1COOC1 100.1; ΔH 188.4 - 188.9 = -0.5 kcal/mol

c1ccc(C2COOC2)cc1 + O → OC1COOC1 + c1ccccc1; broken C-C in c1ccc(C2COOC2)cc1 102.6, O-H in O 118.6; formed C-O in OC1COOC1 95.3, C-H in c1ccccc1 112.6; ΔH 221.2 - 207.9 = 13.3 kcal/mol